Geometry, calculated (isolated molecules, Å, at the energy minimum)

24
C9H12O3
C -1.8253 0.0003 -0.5385
O 0.5548 0.3177 -0.1536
H -3.7859 1.7536 -2.6891
C 0.5229 -0.7268 0.8086
O 2.8127 -1.1677 0.2797
H 3.1045 -1.9529 2.7152
H 0.4101 2.1648 -1.8737
H -0.1588 -0.4736 1.6226
C 1.9454 -0.8391 1.3373
H 0.2213 -1.6660 0.3412
H 1.8151 -2.8883 1.9431
H -1.6168 2.8864 -3.1014
C -1.6805 2.0780 -2.3870
C -2.8995 1.4434 -2.1559
C 2.0727 -1.9244 2.3748
O 2.3115 0.3716 1.9530
H 1.4256 -1.7129 3.2224
C -0.6159 0.6420 -0.7799
H 2.0827 1.0849 1.3497
C -2.9624 0.4102 -1.2341
H -3.9008 -0.0915 -1.0454
C -0.5420 1.6824 -1.7050
H -1.8969 -0.8065 0.1737
H 2.6056 -0.5857 -0.4576
SMILES: CC(O)(O)COc1ccccc1

21
C7H11F2N
C 0.0707 -0.0577 0.9841
N -1.1709 0.5509 0.5415
F -1.8336 2.8226 -1.0867
C -0.7649 2.0452 -1.4168
H 0.0246 -0.8413 -2.2482
H 1.1299 0.3211 -1.4894
C 1.3531 -1.7243 0.9114
H -1.3274 1.4766 0.9192
H -0.5459 -1.7624 -0.0357
H 0.9039 0.6575 0.9677
H 2.3207 -1.2259 0.8842
C -0.9826 0.6306 -0.9431
C 0.4421 -1.1249 2.0426
C 0.3224 -1.0975 -0.0634
C 0.2355 -0.2838 -1.3380
H -0.6149 2.1174 -2.4941
H -1.8905 0.2796 -1.4370
H 0.9138 -0.7928 2.9633
H 1.4879 -2.8014 0.8836
H -0.3904 -1.7923 2.2582
F 0.3166 2.6028 -0.8034
SMILES: FC(F)[C@H]1C[C@H]2CC[C@@H]2N1

21
C7H11F2N
H 0.6933 0.9140 -1.4541
N 1.1402 -0.7485 -0.2186
C -1.3008 -0.2921 -0.3507
H 1.9770 2.6174 -0.2287
H -0.5219 2.7816 -0.6916
H 1.6130 1.8035 1.3203
C -0.3703 -2.5108 0.5076
H -0.6474 2.9295 1.0794
C 0.8380 0.6593 -0.3937
C 1.2802 1.9712 0.2978
C -0.2476 2.3357 0.2631
H -0.2970 0.5101 1.3406
C -0.4792 0.8011 0.3016
F 0.6054 -3.4415 0.3429
H -1.6578 -0.0038 -1.3379
H -0.2223 -1.8495 -1.4798
H -2.1467 -0.6618 0.2254
F -1.5563 -3.1433 0.2832
H 1.8321 -1.1048 -0.8626
C -0.1847 -1.3940 -0.4873
H -0.3472 -2.1733 1.5432
SMILES: FC(F)[C@H]1C[C@@H]2CC[C@H]2N1

29
C8H14N4S3
S 0.4957 -0.0603 -2.3929
C -1.2528 -0.2726 1.2873
H 1.1552 3.5954 0.5430
H 0.9779 -0.3247 -0.0920
H -1.5678 1.2903 -0.1774
H -0.7044 -1.2130 1.3593
C 0.3555 0.3935 -0.6291
H 1.3145 -0.0115 1.9374
N -2.6260 -3.2613 -1.9167
H 0.8430 -2.1744 -3.3301
S -2.1019 -3.6441 -0.3891
S -0.8000 0.7479 2.7128
H 1.5265 -2.1231 -1.6931
N -0.6082 -3.0408 -0.5552
H 1.4448 0.7986 3.4879
H 2.0449 1.7158 -0.7703
H 0.5349 2.3903 -1.3606
N 1.5263 2.0744 1.8715
H 1.5702 2.8025 2.5705
C 0.7831 2.5878 0.7270
C -0.5443 -2.5496 -1.7777
H -1.6652 -0.3377 -0.7891
H -2.3051 -0.5014 1.4617
N -1.6712 -2.6724 -2.5538
C 0.9793 1.7955 -0.5557
C 0.6651 -1.8610 -2.3029
C -1.0959 0.3076 -0.1179
C 1.0117 0.8738 2.4933
H -0.2857 2.6746 0.9520
SMILES: C1C[C@H](SCc2nnsn2)CCSCN1

26
C6H12BN3O4
H 2.5406 1.5779 0.7047
O -3.5365 -0.6543 -1.5089
H 0.9246 1.0475 -2.3007
N 0.3648 1.5217 -1.5998
H -1.6872 1.8680 -1.3583
C 1.7436 -0.3742 1.3442
O 1.3543 1.2963 2.9214
O -2.2896 -2.1219 -0.1472
C 2.0612 0.7060 0.2695
H 2.7247 0.2736 -0.4805
C 0.6820 0.9628 -0.2936
N -1.1984 -0.1555 -0.9466
H -3.1311 -2.5793 -0.1514
H -3.5323 0.1763 -1.9820
B -2.3504 -0.9635 -0.8807
C 0.2808 -0.8735 1.1098
N 1.8408 0.1922 2.7285
H -0.4035 -0.3468 1.7748
O 2.3697 -0.5024 3.5824
H 0.1833 -1.9415 1.2741
C 0.0741 -0.4205 -0.3226
H 2.4573 -1.1901 1.3386
H 0.1213 1.5453 0.4441
C -1.0321 1.0866 -1.7485
H 0.6982 -1.0578 -0.9682
H -1.2601 0.9273 -2.8031
SMILES: O=[N+]([O-])[C@@H]1C[C@H]2NCN(B(O)O)[C@@H]2C1